Tautomeric equilibria (calculated, isolated molecules, 298.15 K, ±0.5 kcal/mol)

tautomer A,tautomer B,ΔH (A to B) (kcal/mol),ΔG (A to B) (kcal/mol)
CC(=O)NC(C)COC(C)=O,C=C(O)NC(C)COC(=C)O,54.0,56.6
CC(=O)NC(C)COC(C)=O,CC(=O)OCC(C)N=C(C)O,13.3,13.6
CC(=O)NC(C)COC(C)=O,C=C(O)OCC(C)N=C(C)O,39.0,40.3
CC(=O)NC(C)COC(C)=O,C=C(O)NC(C)COC(C)=O,25.6,27.6
COC(Nc1ccncc1)C(=O)O,COC(=Nc1ccncc1)C(O)O,13.4,12.9
COC(Nc1ccncc1)C(=O)O,COC(Nc1ccncc1)=C(O)O,23.4,23.0
COC(Nc1ccncc1)C(=O)O,COC(N=c1cc[nH]cc1)C(=O)O,12.2,12.0
COC(Nc1ccncc1)C(=O)O,COC(N=c1cc[nH]cc1)=C(O)O,34.4,33.5
c1nn[nH]c1C1CO1,c1[nH]nnc1C1CO1,-0.3,-0.4
c1nn[nH]c1C1CO1,c1n[nH]nc1C1CO1,-3.6,-3.7
CSc1cccc(C(=O)NCCl)c1,CSc1cccc(C(O)=NCCl)c1,12.0,12.2
COC=CCNC(C)=O,C=C(O)NCC=COC,25.3,26.2
COC=CCNC(C)=O,COC=CCN=C(C)O,12.7,13.7
O=C(O)CCC(=O)CO,O=CC(O)CC=C(O)O,26.4,27.2
O=C(O)CCC(=O)CO,O=CC(O)CCC(=O)O,4.3,4.4
O=C(O)CCC(=O)CO,O=C(O)CC=C(O)CO,11.4,11.9
O=C(O)CCC(=O)CO,OCC(O)=CC=C(O)O,33.4,33.3
O=[N+]([O-])c1ccc(Cc2ccccc2)nc1,O=[N+]([O-])C1C=CC(=Cc2ccccc2)N=C1,24.4,24.3
O=[N+]([O-])c1ccc(Cc2ccccc2)nc1,O=[N+]([O-])C1=CNC(=Cc2ccccc2)C=C1,13.6,13.7
O=[N+]([O-])c1ccc(Cc2ccccc2)nc1,[O-][N+](O)=C1C=CC(=Cc2ccccc2)N=C1,20.8,20.9
C=Cc1cncc(C(=O)Cc2ccccc2)c1,C=Cc1cncc(C(O)=Cc2ccccc2)c1,7.2,7.2